Isomers (computed, gas phase, 298.15 K):

**C10H17NO2 (±0.2 kcal/mol)**

isomer: enthalpy above the lowest of these (kcal/mol)
C#C[C@@H]1CCC[C@@](N)(O)[C@@H]1OCC: 1.8
C#C[C@@H]1CCC[C@](N)(O)[C@@H]1OCC: 0.8
C#C[C@@H]1CCC[C@](N)(O)[C@H]1OCC: 0.3
C#C[C@@H]1CCC[C@@](N)(O)[C@H]1OCC: 0.0

**C13H24Br2F2N3O3P (±0.3 kcal/mol)**

CC[C@@H]1[C@H](OC)N[C@@H](C(=O)NP(C)C)O[C@]1(Br)C(F)(F)N(C)CBr: 5.0
CC[C@@H]1[C@@H](OC)N[C@@H](C(=O)NP(C)C)O[C@]1(Br)C(F)(F)N(C)CBr: 2.3
CC[C@@H]1[C@H](OC)N[C@@H](C(=O)NP(C)C)O[C@@]1(Br)C(F)(F)N(C)CBr: 2.0
CC[C@@H]1[C@@H](OC)N[C@H](C(=O)NP(C)C)O[C@]1(Br)C(F)(F)N(C)CBr: 0.0

**C6H9NO2 (±0.19 kcal/mol)**

C=CC/N=C\CC(=O)O: 4.5
C=CC/N=C/CC(=O)O: 0.0

**C13H13Br (±0.6 kcal/mol)**

Br/C=C/C=C/C=C/Cc1ccccc1: 43.1
Br[C@H]1C=C[C@@H](Cc2ccccc2)C=C1: 26.8
CC(C)c1cccc2ccc(Br)cc12: 1.4
CC(C)c1ccc2cccc(Br)c2c1: 0.0

**C8H9NO2S (±0.2 kcal/mol)**

CO[C@@H]1C(=O)N[C@@H]1c1cccs1: 1.3
CO[C@@H]1C(=O)N[C@H]1c1cccs1: 0.0

**C9H13NO (±0.5 kcal/mol)**

NC[C@H]1C=C[C@@H]([C@@H]2CO2)C=C1: 18.5
N#CC/C(=C\CCO)C1CC1: 9.3
C=CC[C@@H]1NC(=O)[C@H]1C1CC1: 6.6
C=CC[C@@](O)(C#N)CC(=C)C: 0.0

**C14H18O2 (±0.3 kcal/mol)**

CC[C@@H]1CC[C@H](c2ccc(OC)cc2)C1=O: 0.5
CC[C@@H]1CC[C@@H](c2ccc(OC)cc2)C1=O: 0.0

**C13H23F2N3O2 (±0.9 kcal/mol)**

C=C(/C=N/O)[C@@H]1CC[C@@H](OCC(F)F)[C@H](N)N(CC)C1: 52.7
CC(=O)[C@@H]1CCCC[C@@H](N)[C@](/C=N/O)(C(F)F)[C@@H]1CN: 35.0
N[C@@H]1CC[C@@H](C(F)F)NC[C@H]1O[C@H]1C[C@@H]2CCO[C@@H]2N1: 0.0